# Computed reaction enthalpies from bond strengths (isolated molecules, 298.15 K, bond dissociation enthalpies in kJ/mol, from a machine-learned potential, ±2 kJ/mol)

C#Cc1nc(N(C)C)cs1 + S → C#CS + CN(C)c1cscn1
Broken: C-C in C#Cc1nc(N(C)C)cs1 572.7, S-H in S 380.5
Formed: C-S in C#CS 449.8, C-H in CN(C)c1cscn1 466.1
ΔH = 953.2 - 915.9 = 37.3 kJ/mol

C#Cc1nc(NC(C)=O)cs1 + C → CC(=O)Nc1csc(C)n1 + C#C
Broken: C-C in C#Cc1nc(NC(C)=O)cs1 576.6, C-H in C 438.0
Formed: C-C in CC(=O)Nc1csc(C)n1 440.8, C-H in C#C 557.2
ΔH = 1014.6 - 998.0 = 16.6 kJ/mol

C#Cc1nc(O)cs1 + F → Oc1csc(F)n1 + C#C
Broken: C-C in C#Cc1nc(O)cs1 577.6, F-H in F 570.3
Formed: C-F in Oc1csc(F)n1 517.5, C-H in C#C 557.2
ΔH = 1147.9 - 1074.7 = 73.2 kJ/mol

C#Cc1nc(OC(C)=O)cs1 + C → CC(C)=O + C#Cc1nc(O)cs1
Broken: C-O in C#Cc1nc(OC(C)=O)cs1 303.4, C-H in C 438.0
Formed: C-C in CC(C)=O 352.2, O-H in C#Cc1nc(O)cs1 359.7
ΔH = 741.4 - 711.9 = 29.5 kJ/mol